Conformers of C=C[C@H]1NO[C@H]2[C@@H]1CC[C@@]2(NN)N(C)C (computed, isolated molecules, atoms numbered as in the SMILES, hydrogens last, ±0.004 eV):

| conformer | shape | relative energy (eV) |
| --- | --- | --- |
| 1 | C1-C2-C3-N4 -135°; C9-C10-N11-N12 75°; C10-N11-N12-H28 27°; C9-C10-N13-C14 165°; hydrogen bond N12-H···N13 2.27 Å | 0.000 |
| 2 | C1-C2-C3-N4 -134°; C9-C10-N11-N12 -179°; C10-N11-N12-H28 154°; C9-C10-N13-C14 162° | 0.064 |
| 3 | C1-C2-C3-N4 -134°; C9-C10-N11-N12 57°; C10-N11-N12-H28 42°; C9-C10-N13-C14 36°; hydrogen bond N12-H···N13 2.27 Å | 0.065 |
| 4 | C1-C2-C3-N4 11°; C9-C10-N11-N12 57°; C10-N11-N12-H28 151°; C9-C10-N13-C14 36°; hydrogen bond N12-H···N13 2.26 Å | 0.071 |